Conformers of CBCC1CCC1, computed (gas phase, atoms numbered as in the SMILES, hydrogens last, ±0.4 kJ/mol)

conformer  shape                                energy above the lowest (kJ/mol)
1          C1-B2-C3-C4 -157°; B2-C3-C4-C5 177°  0.00
2          C1-B2-C3-C4 3°; B2-C3-C4-C5 173°     6.48
3          C1-B2-C3-C4 -180°; B2-C3-C4-C5 51°   7.85
4          C1-B2-C3-C4 0°; B2-C3-C4-C5 -54°     8.54